# Computed bonds broken and formed (isolated molecules, 298.15 K, bond dissociation enthalpies in kJ/mol, machine-learned potential, ±2 kJ/mol)

CCCC(N)CC=O + CCl (chloromethane) → C (methane) + CC(Cl)CC(N)CC=O: ΔH -35 kJ/mol
  broken: H-C in CCCC(N)CC=O 405, C-Cl in CCl (chloromethane) 350
  formed: H-C in C (methane) 438, C-Cl in CC(Cl)CC(N)CC=O 352

CC(=O)NC1CC(C(C)(C)C)C(=O)O1 + Cl (hydrogen chloride) → CC(C)(C)C1CC(NC(=O)CCl)OC1=O + [H][H] (hydrogen): ΔH 76 kJ/mol
  broken: C-H in CC(=O)NC1CC(C(C)(C)C)C(=O)O1 412, Cl-H in Cl (hydrogen chloride) 431
  formed: C-Cl in CC(C)(C)C1CC(NC(=O)CCl)OC1=O 332, H-H in [H][H] (hydrogen) 435